**Enthalpies of isomers of C10H11ClN2O (calculated, isolated molecules, 298.15 K, ±0.6 kcal/mol)**

isomer,ΔH relative to the lowest isomer listed (kcal/mol)
C/N=C(\Cc1ccc(Cl)cc1)C(N)=O,0.0
C/N=C(/CC(N)=O)c1ccc(Cl)cc1,1.3
Nc1ccc([C@@H]2NC(=O)[C@H]2CCl)cc1,4.7
O=C(Nc1ccc(Cl)cc1)NC1CC1,9.0
CC(=O)N[C@@H]1CN1c1ccc(Cl)cc1,21.2